Distorted molecules: calculated positions (Å) and forces (eV/Å, ±0.009); atoms in the order of the SMILES, hydrogens last

C=CO[C@@H](C#CC)/C=C/c1ccncc1:

Energy above the relaxed shape: 0.441 eV

atom x y z Fx Fy Fz
C1 -2.586 0.573 -3.232 -1.884 -1.825 -2.862
C2 -2.178 1.344 -2.303 0.824 3.847 3.118
O3 -1.349 1.095 -1.239 -0.120 -0.472 -0.497
C4 -0.914 -0.244 -1.131 0.769 -0.365 -0.082
C5 0.061 -0.617 -2.196 1.030 -0.064 -0.813
C6 0.910 -0.882 -3.039 -2.519 0.317 2.252
C7 1.842 -1.271 -4.039 0.670 -0.041 -0.430
C8 -0.289 -0.446 0.230 -0.257 0.890 -0.289
C9 -0.234 0.514 1.157 -0.340 0.735 -0.162
C10 0.356 0.342 2.480 -0.245 -0.062 0.871
C11 1.134 -0.727 2.871 0.935 -1.157 -0.765
C12 1.658 -0.814 4.150 0.044 -0.246 0.018
N13 1.429 0.081 5.107 0.372 0.231 0.526
C14 0.680 1.130 4.780 -0.556 -1.080 -1.334
C15 0.101 1.234 3.512 -1.012 2.635 -0.488
H16 -2.323 -0.447 -3.333 0.390 -0.769 0.016
H17 -3.333 0.909 -3.956 0.454 0.176 0.343
H18 -2.483 2.410 -2.210 0.156 -0.968 -0.294
H19 -1.764 -0.924 -1.223 -0.210 0.042 0.013
H20 1.926 -2.347 -4.144 0.149 -0.139 0.237
H21 1.528 -0.900 -4.993 -0.101 0.316 -0.609
H22 2.789 -0.816 -3.786 0.478 -0.185 -0.214
H23 0.142 -1.408 0.399 0.118 -0.502 0.064
H24 -0.669 1.517 0.960 0.292 -0.900 0.037
H25 1.416 -1.489 2.142 -0.072 0.133 0.273
H26 2.304 -1.649 4.423 -0.212 0.165 -0.096
H27 0.456 1.845 5.530 -0.010 0.529 0.580
H28 -0.535 2.144 3.252 0.856 -1.240 0.590

FC(F)(F)c1cccc(CBr)c1:

Energy above the relaxed shape: 1.043 eV

atom x y z Fx Fy Fz
F1 -1.362 1.474 -2.785 -0.980 0.085 -1.312
C2 -0.316 1.574 -2.030 1.427 0.450 1.220
F3 0.809 1.550 -2.808 -0.929 -0.056 0.477
F4 -0.347 2.827 -1.471 0.130 -1.082 -0.255
C5 -0.312 0.448 -0.992 -0.249 3.047 -2.597
C6 -0.901 -0.712 -1.323 -0.724 -2.711 -2.237
C7 -0.818 -1.788 -0.419 0.021 2.879 -0.493
C8 -0.251 -1.465 0.779 0.110 -4.030 3.562
C9 0.287 -0.250 1.125 0.160 -0.960 1.063
C10 0.937 -0.012 2.418 -0.568 -5.178 1.085
Br11 2.825 -0.522 2.360 0.123 -0.002 -0.066
C12 0.240 0.708 0.202 1.601 3.410 1.059
H13 -1.312 -0.866 -2.376 0.457 0.282 1.730
H14 -1.288 -2.682 -0.642 -0.537 -1.700 -0.165
H15 -0.210 -2.298 1.630 -0.089 1.717 -1.948
H16 0.496 -0.711 3.227 0.701 1.190 -1.305
H17 0.942 0.921 2.773 -0.142 3.611 0.975
H18 0.670 1.704 0.491 -0.512 -0.952 -0.792

O=C(O)CC(=O)/C=C/c1ccccc1:

Energy above the relaxed shape: 2.918 eV

atom x y z Fx Fy Fz
O1 1.097 2.664 4.925 0.001 0.009 0.008
C2 1.120 1.623 4.330 -0.010 -0.007 -0.008
O3 1.825 0.575 4.749 0.004 0.007 0.004
C4 0.292 1.441 3.062 -0.002 0.003 0.015
C5 0.610 0.284 2.143 -0.017 -0.012 -0.051
O6 1.278 -0.672 2.513 0.008 -0.004 0.013
C7 0.040 0.364 0.789 0.025 -0.019 0.022
C8 0.254 -0.622 -0.098 -0.002 0.034 0.030
C9 -0.230 -0.689 -1.472 0.026 0.011 0.114
C10 -1.019 0.314 -2.050 -0.225 1.181 1.177
C11 -1.451 0.202 -3.361 -1.056 5.229 5.036
C12 -1.003 -0.890 -3.813 -4.975 -0.959 -14.597
C13 -0.325 -1.917 -3.560 4.255 -4.715 4.186
C14 0.109 -1.804 -2.244 0.940 -0.994 0.986
H15 1.755 -0.131 4.074 0.001 -0.011 -0.005
H16 -0.748 1.317 3.381 0.005 0.001 -0.002
H17 0.321 2.380 2.512 0.002 -0.001 -0.005
H18 -0.545 1.241 0.547 -0.007 0.012 -0.002
H19 0.857 -1.458 0.241 -0.004 0.002 -0.006
H20 -1.295 1.187 -1.474 0.072 0.004 0.192
H21 -2.058 0.984 -3.795 0.113 -0.451 -0.367
H22 -1.444 -0.999 -5.142 1.106 0.277 3.342
H23 -0.053 -2.784 -4.144 -0.327 0.383 -0.285
H24 0.717 -2.584 -1.805 0.067 0.019 0.202

[SiH3]/C=C\c1cccc(Br)c1:

Energy above the relaxed shape: 5.761 eV

atom x y z Fx Fy Fz
Si1 2.439 1.467 -0.579 -0.687 -2.326 3.093
C2 0.936 2.312 0.013 -4.658 -0.505 -0.271
C3 -0.389 1.535 0.115 2.940 13.316 4.233
C4 -0.716 0.279 0.275 2.266 -5.102 -5.135
C5 -1.543 -0.317 1.132 -0.083 5.022 4.836
C6 -1.679 -1.611 1.168 -4.744 -7.087 3.680
C7 -1.389 -2.502 0.172 3.848 3.409 -3.369
C8 -0.530 -1.866 -0.906 -1.524 1.887 4.204
Br9 0.122 -2.858 -2.221 0.874 -1.713 -2.181
C10 -0.107 -0.497 -0.811 -5.854 -5.786 7.101
H11 2.347 1.371 -1.905 -0.137 -0.528 -3.678
H12 2.714 0.033 0.036 -0.369 1.421 -0.505
H13 3.445 2.344 -0.304 2.240 1.507 0.640
H14 0.923 3.541 0.046 -0.338 -3.455 0.080
H15 -1.132 2.375 0.824 1.586 -2.417 -2.411
H16 -1.732 0.327 2.101 -0.325 -1.342 -2.081
H17 -2.384 -2.138 2.112 2.247 1.750 -2.611
H18 -1.388 -3.540 0.101 -0.767 -1.495 0.485
H19 0.246 -0.150 -1.607 3.487 3.445 -6.112

FC(F)(F)O/C=C\[C@@H]1C[C@@H]1c1ccncc1:

Energy above the relaxed shape: 0.434 eV

atom x y z Fx Fy Fz
F1 -2.967 2.784 3.358 0.883 0.747 -0.160
C2 -2.181 3.048 2.307 -1.251 -2.135 -0.512
F3 -1.554 4.200 2.407 -0.187 0.052 0.309
F4 -3.017 3.097 1.246 0.297 0.681 0.119
O5 -1.355 1.978 2.154 0.381 1.072 -0.087
C6 -0.503 2.090 1.030 -0.199 -2.227 1.004
C7 0.192 0.989 0.693 0.853 1.716 -1.464
C8 0.235 -0.299 1.375 -0.533 1.087 0.528
C9 1.515 -1.067 1.439 1.641 0.131 1.437
C10 0.432 -1.560 0.620 -0.722 -0.720 -2.614
C11 0.492 -1.516 -0.901 1.259 0.009 0.135
C12 1.697 -1.440 -1.636 0.508 0.237 1.917
C13 1.668 -1.339 -3.017 1.347 -0.212 1.117
N14 0.568 -1.361 -3.696 -1.734 0.067 -1.737
C15 -0.593 -1.461 -3.045 0.669 -0.079 0.641
C16 -0.659 -1.541 -1.662 -1.952 -0.010 0.636
H17 -0.540 3.014 0.516 0.168 0.583 -0.410
H18 0.858 1.161 -0.193 -0.688 -0.401 0.867
H19 -0.395 -0.335 2.239 -0.250 -0.216 0.294
H20 1.731 -1.579 2.394 -0.009 0.379 -0.766
H21 2.361 -0.593 0.945 -0.135 -0.251 0.199
H22 -0.139 -2.388 0.967 -0.257 -0.505 0.311
H23 2.664 -1.403 -1.078 -0.884 -0.114 -0.676
H24 2.599 -1.270 -3.564 0.023 0.049 -0.093
H25 -1.488 -1.484 -3.625 -0.375 0.026 -0.385
H26 -1.663 -1.593 -1.156 1.146 0.032 -0.610

C[Si](C)(C)O/C=C\c1ccc(F)cc1:

Energy above the relaxed shape: 1.979 eV

atom x y z Fx Fy Fz
C1 0.128 3.608 -0.638 2.038 -1.873 2.213
Si2 0.834 2.222 0.511 -0.075 1.806 -1.531
C3 2.652 2.239 0.412 1.088 2.563 -1.196
C4 0.245 2.386 2.190 -0.268 -1.704 2.040
O5 0.311 0.799 -0.026 -0.820 -2.441 -1.176
C6 0.436 0.213 -1.290 2.391 7.598 2.609
C7 0.057 -0.920 -1.627 -0.443 -4.738 -5.081
C8 -0.596 -1.940 -0.950 -1.792 -1.459 3.777
C9 -1.043 -1.891 0.436 2.423 3.444 -1.167
C10 -1.641 -2.936 1.053 -1.131 0.264 3.344
C11 -1.969 -4.113 0.466 2.455 0.824 -5.743
F12 -2.525 -5.088 1.089 -1.045 -1.486 1.194
C13 -1.556 -4.245 -0.927 0.361 2.519 2.562
C14 -0.846 -3.120 -1.560 -2.470 -4.119 0.788
H15 0.476 3.405 -1.609 0.211 0.257 -1.313
H16 0.450 4.513 -0.201 0.712 1.272 -0.044
H17 -0.889 3.596 -0.517 -2.646 -0.177 -0.258
H18 2.952 2.132 -0.662 -0.137 -0.032 0.809
H19 3.092 3.264 0.735 -0.683 -1.722 -0.349
H20 3.091 1.457 0.968 0.645 -0.799 0.667
H21 -0.829 2.351 2.267 -0.553 -0.033 -0.202
H22 0.523 3.315 2.632 0.473 0.717 0.401
H23 0.590 1.535 2.875 -0.185 1.171 -0.944
H24 0.910 0.903 -1.987 -0.012 -0.283 -0.073
H25 0.294 -1.190 -2.732 -0.417 0.604 1.949
H26 -0.715 -0.902 0.962 -1.065 -2.176 -0.617
H27 -1.930 -2.895 2.121 0.338 0.408 -0.621
H28 -1.743 -5.173 -1.394 -0.046 -0.652 -0.814
H29 -0.649 -3.341 -2.568 0.652 0.250 -1.223